Geometry, calculated (isolated molecules, Å, at the energy minimum)

46
C14H24N4O4
C 1.2848 -0.8008 0.6142
H -1.5715 -2.3204 0.1124
O -1.6037 -0.2095 1.4502
O 0.1184 -3.1599 -0.7637
H -0.2772 2.3790 0.2697
H -0.0125 -4.0336 1.1012
H 1.4528 -2.2599 2.1673
C -1.9212 -0.1757 -1.6782
N -2.8144 4.1916 2.6347
C -1.7659 2.5727 1.6759
C 2.4823 -1.2618 -0.2284
H 3.0025 -2.0231 0.3617
H 2.0670 1.1310 1.2578
N -1.8270 3.8760 1.7142
C 0.1601 -0.0633 -0.2163
C -0.6438 -0.9010 -1.2444
H 0.0039 -1.0210 -2.1142
C -3.2889 3.0681 3.0957
C 0.7526 -2.0484 1.3543
H 4.1636 -0.5523 -0.8897
H 2.3185 1.5917 -1.9397
H -2.7733 1.0076 2.6252
H -2.7048 -0.3024 -0.9309
O 3.3759 -0.1856 -0.4859
C 0.5879 1.6716 -3.2147
C 0.6240 -3.3358 0.5456
N -2.6570 2.0031 2.5212
H 2.1477 -1.7349 -1.1543
H -4.0695 2.9711 3.8276
H 2.6875 -0.2478 2.1582
H -1.6655 -2.7284 -1.6018
H 1.5928 -3.8145 0.4100
H 0.2473 2.6641 -2.9225
H 1.6730 0.0217 -2.3457
H 1.0459 0.3171 2.4615
H -2.2855 -0.5881 -2.6185
C -0.8621 0.5104 0.7889
H -0.2798 1.0729 -3.4822
C -1.0149 -2.3190 -0.8272
C 1.3941 1.0425 -2.0984
O 0.6924 1.1020 -0.8529
H -1.7557 0.8903 -1.8173
C 1.7986 0.1694 1.6860
N -0.8997 1.8603 0.8704
H -0.1960 -1.8021 1.8224
H 1.2166 1.7751 -4.0995
SMILES: CCO[C@@]1(C(=O)Nc2nnc[nH]2)[C@H](C)COCC[C@@]1(C)CO

40
C11H22N2O4S
S -0.5168 -2.2223 0.4304
H -1.3025 4.0010 2.7450
H 0.8768 -2.6222 -2.0101
C 0.1231 0.2952 2.6148
H -1.8702 0.4148 0.5276
H -1.9101 -1.1884 -1.1809
C -1.6433 -3.5054 -0.1598
H -0.8890 -0.1032 2.5068
H 2.6925 -0.9276 -2.9817
O 0.7593 0.3826 1.3454
C -0.9511 -0.8749 -0.7694
H 1.9762 -0.2409 3.5487
H 0.6277 1.8803 -1.5742
C 1.3641 -0.1409 -1.4462
H 0.0233 -2.4065 -4.3758
H 0.9930 -1.6176 3.0306
H -1.5029 -4.3674 0.4886
C 1.0499 1.2140 -0.8185
C -1.9409 3.7846 1.8921
H 1.9525 1.6786 -0.4277
H 0.0596 1.2900 3.0677
H -2.9741 3.6775 2.2008
H -2.6772 -3.1736 -0.0831
C -0.3201 2.4696 0.8532
C 0.9603 -0.6230 3.4702
N 0.1613 -2.1076 -2.5155
O -1.5793 2.5250 1.3125
N -1.1317 0.4190 -0.1604
C 0.0522 1.0795 0.3175
C 2.3938 0.0268 -2.5555
O 0.4481 3.3923 0.9047
O 0.6990 -1.9796 -3.8455
H 1.7795 -0.7889 -0.6680
H 3.2811 0.5229 -2.1616
C 0.0548 -0.7737 -1.9185
H 1.9938 0.6382 -3.3657
H -1.4136 -3.7772 -1.1859
H 0.5354 -0.6950 4.4706
H -0.3979 -0.1345 -2.6812
H -1.8363 4.5783 1.1579
SMILES: CCO[C@@]1(C(=O)OC)C[C@H](C)[C@@H](NO)[C@@H](SC)N1

27
C8H14O3S2
H 1.7031 1.1937 2.5883
H -1.3923 -1.4305 -3.8720
O -0.4981 -1.4731 -1.9978
H -1.4873 -2.1607 0.0557
H 0.3473 -1.7706 -3.8688
H -0.1978 2.3606 -1.1209
O -0.0702 0.5686 -2.8257
C 1.7383 2.2770 2.4921
O -1.0320 -0.1745 0.4253
C -1.7810 -1.6333 2.1296
C -0.5908 -1.9446 -3.3489
H -1.2869 -1.0435 2.8988
H -1.8308 -2.6697 2.4608
H -2.7963 -1.2616 2.0062
C -1.0262 -1.5458 0.8264
H 2.3312 2.6921 3.3032
S 1.7234 -0.1106 0.0451
H 0.0098 -1.8731 0.9528
C 0.1937 1.7641 -0.3018
H 2.1942 1.9395 -1.1792
C -0.2119 -0.1725 -1.8867
H -0.2437 2.0781 0.6417
C 1.7239 1.7154 -0.2248
S 2.5815 2.7312 0.9691
H 0.7345 2.6914 2.5394
H -0.7983 -3.0052 -3.2714
C -0.0373 0.2576 -0.4363
SMILES: CCO[C@@]1(C(=O)OC)C[C@@H](SC)S1

27
C8H14O3S2
O 0.4598 0.0792 -2.0724
C 0.1916 0.8692 -1.0272
C -2.5287 -2.7160 -0.5795
H -0.4174 -2.3048 -0.7469
C -1.3741 -1.8104 -0.9299
S 1.4428 0.8010 3.5295
H 1.7977 2.7060 2.0702
H -3.4743 -2.1922 -0.7061
O 0.3568 2.0618 -1.0259
H 3.2056 2.2731 3.0536
H -2.5277 -3.5896 -1.2300
O -1.4723 -0.6585 -0.0889
C -0.5153 0.8997 1.4362
H -0.2653 -0.6601 2.9679
C 0.9905 0.7661 -3.2141
C 0.3317 0.0236 2.3690
C 2.3937 1.8791 2.4475
H -0.0920 1.8915 1.3120
S 1.0711 -0.8856 0.9418
H 2.8058 1.3075 1.6190
H -2.4526 -3.0493 0.4534
H 1.9306 1.2457 -2.9556
H 0.2873 1.5184 -3.5604
C -0.3141 0.0712 0.1663
H 1.1420 0.0023 -3.9676
H -1.4093 -1.5066 -1.9754
H -1.5640 0.9776 1.7134
SMILES: CCO[C@@]1(C(=O)OC)C[C@H](SC)S1